## Conformers (computed, isolated molecules, atoms numbered as in the SMILES, hydrogens last, ±0.004 eV)

### O=C(O)[C@@H]1C[C@@H]1CCl

conformer,shape,energy above the lowest (eV)
1,O1-C2-O3-H9 1°; O1-C2-C4-C5 20°; C5-C6-C7-Cl8 -150°,0.000
2,O1-C2-O3-H9 0°; O1-C2-C4-C5 23°; C5-C6-C7-Cl8 85°,0.034
3,O1-C2-O3-H9 -2°; O1-C2-C4-C5 -154°; C5-C6-C7-Cl8 -148°,0.089
4,O1-C2-O3-H9 -2°; O1-C2-C4-C5 140°; C5-C6-C7-Cl8 -20°,0.276

### O=C(O)[C@@H]1C[C@@H]1F

conformer,shape,energy above the lowest (eV)
1,O1-C2-O3-H8 0°; O1-C2-C4-C5 11°,0.000
2,O1-C2-O3-H8 -2°; O1-C2-C4-C5 -164°,0.035
3,O1-C2-O3-H8 -170°; O1-C2-C4-C5 -124°,0.161

### O=C(O)[C@@H]1C[C@H]1F

conformer,shape,energy above the lowest (eV)
1,O1-C2-O3-H8 0°; O1-C2-C4-C5 30°,0.000
2,O1-C2-O3-H8 -1°; O1-C2-C4-C5 -146°,0.049
3,O1-C2-O3-H8 179°; O1-C2-C4-C5 28°,0.218

### O=C(O)[C@@H]1C[C@@H]1c1ccco1

conformer,shape,energy above the lowest (eV)
1,O1-C2-O3-H12 0°; O1-C2-C4-C5 15°; C5-C6-C7-C8 26°,0.000
2,O1-C2-O3-H12 -2°; O1-C2-C4-C5 -157°; C5-C6-C7-C8 38°,0.045
3,O1-C2-O3-H12 -3°; O1-C2-C4-C5 -165°; C5-C6-C7-C8 -152°,0.060
4,O1-C2-O3-H12 -174°; O1-C2-C4-C5 -144°; C5-C6-C7-C8 172°,0.202
5,O1-C2-O3-H12 175°; O1-C2-C4-C5 4°; C5-C6-C7-C8 21°,0.214

### O=C(O)[C@@H]1C[C@H]1c1ccco1

conformer,shape,energy above the lowest (eV)
1,O1-C2-O3-H12 0°; O1-C2-C4-C5 32°; C5-C6-C7-C8 -151°,0.000
2,O1-C2-O3-H12 0°; O1-C2-C4-C5 31°; C5-C6-C7-C8 -21°,0.026
3,O1-C2-O3-H12 -1°; O1-C2-C4-C5 -148°; C5-C6-C7-C8 -19°,0.075
4,O1-C2-O3-H12 0°; O1-C2-C4-C5 -146°; C5-C6-C7-C8 93°,0.089

### O=C(O)C[C@@H]1C[C@@H]1B(O)O

conformer,shape,energy above the lowest (eV)
1,O1-C2-O3-H11 1°; O1-C2-C4-C5 -77°; C2-C4-C5-C6 158°; C6-C7-B8-O9 -109°; C7-B8-O9-H18 -4°; hydrogen bond O9-H···O1 1.81 Å,0.000
2,O1-C2-O3-H11 -1°; O1-C2-C4-C5 96°; C2-C4-C5-C6 153°; C6-C7-B8-O9 -20°; C7-B8-O9-H18 -178°,0.065
3,O1-C2-O3-H11 0°; O1-C2-C4-C5 -68°; C2-C4-C5-C6 160°; C6-C7-B8-O9 -116°; C7-B8-O9-H18 -1°; hydrogen bond O9-H···O1 1.83 Å,0.081